Conformers, computed (gas phase, atoms numbered as in the SMILES, hydrogens last, from a machine-learned potential, ±0.1 kcal/mol)

CC(=O)O[C@H]1CCC(=O)[C@@H](F)C1

conformer,shape,relative energy (kcal/mol)
1,C1-C2-O4-C5 -178°; C2-O4-C5-C6 82°,0.00
2,C1-C2-O4-C5 177°; C2-O4-C5-C6 163°,0.00
3,C1-C2-O4-C5 -180°; C2-O4-C5-C6 81°,0.73
4,C1-C2-O4-C5 180°; C2-O4-C5-C6 -64°,2.96
5,C1-C2-O4-C5 180°; C2-O4-C5-C6 161°,3.95

COC(=O)[C@H]1C[C@](C)(NC(C)=O)[C@H](NO)[C@H]1Cl

conformer,shape,relative energy (kcal/mol)
1,C1-O2-C3-O4 -4°; O2-C3-C5-C6 144°; C6-C7-N9-C10 172°; C7-N9-C10-C11 178°; C7-C13-N14-O15 74°; hydrogen bond O15-H···O12 1.85 Å,0.00
2,C1-O2-C3-O4 -2°; O2-C3-C5-C6 -176°; C6-C7-N9-C10 -49°; C7-N9-C10-C11 179°; C7-C13-N14-O15 -177°; hydrogen bond N14-H···O12 2.13 Å,0.29
3,C1-O2-C3-O4 -4°; O2-C3-C5-C6 139°; C6-C7-N9-C10 -44°; C7-N9-C10-C11 -177°; C7-C13-N14-O15 -85°,0.83
4,C1-O2-C3-O4 0°; O2-C3-C5-C6 10°; C6-C7-N9-C10 -53°; C7-N9-C10-C11 -172°; C7-C13-N14-O15 -96°; hydrogen bond O15-H···O12 1.81 Å,1.69
5,C1-O2-C3-O4 -2°; O2-C3-C5-C6 -177°; C6-C7-N9-C10 63°; C7-N9-C10-C11 170°; C7-C13-N14-O15 179°,3.17

COC(=O)[C@H]1C[C@](C)(NC(C)=O)[C@H](NO)[C@@H]1Cl

conformer,shape,relative energy (kcal/mol)
1,C1-O2-C3-O4 1°; O2-C3-C5-C6 83°; C6-C7-N9-C10 61°; C7-N9-C10-C11 -179°; C7-C13-N14-O15 174°,0.00
2,C1-O2-C3-O4 0°; O2-C3-C5-C6 92°; C6-C7-N9-C10 -172°; C7-N9-C10-C11 179°; C7-C13-N14-O15 -52°,1.17
3,C1-O2-C3-O4 0°; O2-C3-C5-C6 -74°; C6-C7-N9-C10 61°; C7-N9-C10-C11 -178°; C7-C13-N14-O15 174°,1.39
4,C1-O2-C3-O4 1°; O2-C3-C5-C6 79°; C6-C7-N9-C10 57°; C7-N9-C10-C11 -176°; C7-C13-N14-O15 177°,1.41
5,C1-O2-C3-O4 -1°; O2-C3-C5-C6 -77°; C6-C7-N9-C10 56°; C7-N9-C10-C11 -178°; C7-C13-N14-O15 -68°,1.98

COC(=O)[C@H]1C[C@](C)(NC(C)=O)[C@@H](NO)[C@H]1Cl

conformer,shape,relative energy (kcal/mol)
1,C1-O2-C3-O4 0°; O2-C3-C5-C6 11°; C6-C7-N9-C10 -54°; C7-N9-C10-C11 -179°; C7-C13-N14-O15 -175°,0.00
2,C1-O2-C3-O4 2°; O2-C3-C5-C6 4°; C6-C7-N9-C10 -171°; C7-N9-C10-C11 -174°; C7-C13-N14-O15 -178°; hydrogen bond N14-H···O12 2.14 Å,1.03
3,C1-O2-C3-O4 -2°; O2-C3-C5-C6 -176°; C6-C7-N9-C10 -55°; C7-N9-C10-C11 -177°; C7-C13-N14-O15 -79°,1.55
4,C1-O2-C3-O4 -2°; O2-C3-C5-C6 -177°; C6-C7-N9-C10 61°; C7-N9-C10-C11 170°; C7-C13-N14-O15 -178°,2.20
5,C1-O2-C3-O4 1°; O2-C3-C5-C6 4°; C6-C7-N9-C10 62°; C7-N9-C10-C11 171°; C7-C13-N14-O15 -178°,2.92

CCC(=O)[C@]1(C(F)F)C[C@](Br)(CCO)C[C@@](C#N)(CCO)OS1

conformer,shape,relative energy (kcal/mol)
1,C1-C2-C3-O4 104°; C2-C3-C5-C6 -125°; C3-C5-C6-F7 57°; C9-C10-C12-C13 171°; C10-C12-C13-O14 64°; hydrogen bond O14-H···N18 2.25 Å,0.00
2,C1-C2-C3-O4 -4°; C2-C3-C5-C6 -74°; C3-C5-C6-F7 -179°; C9-C10-C12-C13 171°; C10-C12-C13-O14 -94°,0.11
3,C1-C2-C3-O4 -7°; C2-C3-C5-C6 -95°; C3-C5-C6-F7 50°; C9-C10-C12-C13 175°; C10-C12-C13-O14 -179°,0.15
4,C1-C2-C3-O4 -15°; C2-C3-C5-C6 169°; C3-C5-C6-F7 -73°; C9-C10-C12-C13 172°; C10-C12-C13-O14 65°,0.44

CCC(=O)[C@]1(C(F)F)C[C@@](Br)(CCO)C[C@](C#N)(CCO)OS1

conformer,shape,relative energy (kcal/mol)
1,C1-C2-C3-O4 6°; C2-C3-C5-C6 -123°; C3-C5-C6-F7 61°; C9-C10-C12-C13 176°; C10-C12-C13-O14 -77°; hydrogen bond O21-H···O14 2.03 Å,0.00
2,C1-C2-C3-O4 -25°; C2-C3-C5-C6 73°; C3-C5-C6-F7 173°; C9-C10-C12-C13 -51°; C10-C12-C13-O14 -171°,4.99
3,C1-C2-C3-O4 -94°; C2-C3-C5-C6 -127°; C3-C5-C6-F7 -178°; C9-C10-C12-C13 -180°; C10-C12-C13-O14 -168°,5.51
4,C1-C2-C3-O4 -95°; C2-C3-C5-C6 -127°; C3-C5-C6-F7 64°; C9-C10-C12-C13 -172°; C10-C12-C13-O14 92°,6.52
5,C1-C2-C3-O4 16°; C2-C3-C5-C6 -43°; C3-C5-C6-F7 174°; C9-C10-C12-C13 -179°; C10-C12-C13-O14 172°,7.83